## Geometry, calculated (gas phase, Å, at the energy minimum)

### O=C(O)c1c(/N=C\c2cnc[nH]2)cc(Cl)cc1C(F)(F)F, C12H7ClF3N3O2

28
O=C(O)c1c(/N=C\c2cnc[nH]2)cc(Cl)cc1C(F)(F)F C12H7ClF3N3O2
O -1.13 -1.46 1.52
C -0.32 -1.96 0.77
O -0.13 -3.28 0.66
C 0.54 -1.15 -0.12
C -0.10 -0.38 -1.11
N -1.44 -0.58 -1.44
C -2.36 0.24 -1.08
C -2.26 1.36 -0.17
C -2.89 2.59 -0.19
N -2.47 3.36 0.86
C -1.62 2.61 1.52
N -1.43 1.40 0.93
C 0.65 0.49 -1.90
C 2.02 0.60 -1.69
Cl 2.93 1.70 -2.66
C 2.67 -0.15 -0.73
C 1.93 -1.03 0.05
C 2.65 -1.84 1.09
F 1.94 -1.93 2.23
F 3.83 -1.31 1.41
F 2.88 -3.09 0.67
H -0.72 -3.70 1.30
H -3.34 0.08 -1.52
H -3.60 2.95 -0.91
H -1.12 2.88 2.43
H -1.00 0.58 1.34
H 0.16 1.07 -2.66
H 3.73 -0.05 -0.58

Rotational constants (GHz): 0.357, 0.233, 0.176

### COc1nnc2c(O)c([C@@H](C)n3nc4c(n3)CSCC4)ccc2n1, C15H16N6O2S

40
COc1nnc2c(O)c([C@@H](C)n3nc4c(n3)CSCC4)ccc2n1 C15H16N6O2S
C 2.32 -6.19 -1.66
O 1.82 -5.47 -2.79
C 1.27 -4.29 -2.53
N 0.82 -3.69 -3.68
N 0.25 -2.53 -3.55
C 0.12 -1.98 -2.32
C -0.51 -0.71 -2.25
O -0.95 -0.12 -3.37
C -0.66 -0.10 -1.02
C -1.35 1.24 -0.96
C -2.86 1.11 -1.03
N -0.95 1.97 0.24
N 0.20 2.63 0.29
C 0.29 3.02 1.56
C -0.83 2.55 2.25
N -1.61 1.87 1.39
C -1.17 2.76 3.68
S 0.32 3.19 4.62
C 0.99 4.42 3.47
C 1.41 3.82 2.14
C -0.18 -0.77 0.13
C 0.44 -2.00 0.08
C 0.60 -2.63 -1.17
N 1.19 -3.84 -1.30
H 2.70 -7.12 -2.07
H 3.11 -5.63 -1.17
H 1.52 -6.38 -0.95
H -0.72 -0.71 -4.11
H -0.99 1.85 -1.79
H -3.33 2.09 -0.99
H -3.12 0.63 -1.96
H -3.23 0.52 -0.20
H -1.58 1.86 4.13
H -1.91 3.56 3.80
H 0.24 5.20 3.32
H 1.84 4.87 3.98
H 1.70 4.61 1.44
H 2.28 3.18 2.29
H -0.30 -0.28 1.08
H 0.80 -2.49 0.97

Rotational constants (GHz): 0.488, 0.096, 0.086

### CC(C)(C)[C@@]1(F)CNCS1, C7H14FNS

24
CC(C)(C)[C@@]1(F)CNCS1 C7H14FNS
C 1.78 -0.73 -1.26
C 1.03 0.09 -0.20
C 0.89 1.53 -0.70
C 1.83 0.08 1.10
C -0.35 -0.55 0.05
F -0.11 -1.86 0.52
C -1.23 0.11 1.12
N -2.58 -0.40 0.98
C -2.92 -0.26 -0.42
S -1.40 -0.66 -1.41
H 2.77 -0.30 -1.42
H 1.25 -0.72 -2.21
H 1.89 -1.77 -0.94
H 1.88 1.93 -0.89
H 0.32 1.58 -1.62
H 0.41 2.17 0.04
H 1.37 0.72 1.86
H 2.83 0.47 0.91
H 1.92 -0.92 1.50
H -0.84 -0.12 2.11
H -1.24 1.19 0.98
H -2.58 -1.39 1.22
H -3.72 -0.93 -0.70
H -3.19 0.77 -0.63

Rotational constants (GHz): 1.817, 0.942, 0.870